Relaxed molecules: calculated positions (Å); atoms in the order of the SMILES, hydrogens last

C=CS(=O)(=O)CCF

atom x y z
C1 1.456 -1.884 0.998
C2 0.952 -1.133 0.025
S3 -0.760 -0.746 0.027
O4 -1.360 -1.333 1.189
O5 -1.277 -1.027 -1.282
C6 -0.829 1.021 0.250
C7 -0.386 1.805 -0.958
F8 0.985 1.668 -1.130
H9 0.825 -2.222 1.808
H10 2.495 -2.177 0.988
H11 1.506 -0.758 -0.823
H12 -0.253 1.272 1.139
H13 -1.886 1.207 0.448
H14 -0.594 2.865 -0.819
H15 -0.875 1.441 -1.859

CC(=O)/C(=C\c1ccc([N+](=O)[O-])cc1)C1CC1

atom x y z
C1 1.057 1.912 0.655
C2 1.121 1.238 -0.687
O3 1.041 1.854 -1.730
C4 1.382 -0.245 -0.677
C5 0.484 -1.136 -0.227
C6 -0.878 -0.857 0.242
C7 -1.407 -1.635 1.280
C8 -2.676 -1.394 1.782
C9 -3.424 -0.371 1.221
N10 -4.766 -0.101 1.751
O11 -5.156 -0.793 2.681
O12 -5.409 0.800 1.234
C13 -2.950 0.400 0.172
C14 -1.677 0.147 -0.319
C15 2.720 -0.676 -1.140
C16 3.324 -0.113 -2.407
C17 3.908 0.257 -1.081
H18 0.848 2.971 0.529
H19 0.295 1.445 1.278
H20 2.013 1.776 1.163
H21 0.789 -2.177 -0.186
H22 -0.807 -2.426 1.706
H23 -3.088 -1.976 2.591
H24 -3.576 1.170 -0.251
H25 -1.313 0.720 -1.159
H26 2.928 -1.718 -0.944
H27 2.753 0.640 -2.927
H28 3.869 -0.808 -3.028
H29 3.743 1.266 -0.735
H30 4.856 -0.172 -0.792

NC(=O)/C=N\C(=O)CCl

atom x y z
N1 0.319 -0.839 1.704
C2 1.332 -0.086 1.227
O3 2.071 0.595 1.908
C4 1.544 -0.094 -0.269
N5 0.667 -0.192 -1.179
C6 -0.693 -0.394 -1.001
O7 -1.181 -1.482 -0.791
C8 -1.549 0.826 -1.262
Cl9 -1.007 2.206 -0.284
H10 0.177 -0.851 2.697
H11 -0.204 -1.465 1.114
H12 2.576 0.074 -0.561
H13 -2.573 0.590 -0.995
H14 -1.480 1.111 -2.308

CC(C)(C)C/N=C\[SiH3]

atom x y z
C1 -0.466 0.881 -1.352
C2 0.771 0.214 -0.756
C3 1.238 -0.912 -1.674
C4 1.889 1.239 -0.591
C5 0.420 -0.407 0.601
N6 -0.030 0.590 1.552
C7 -1.151 0.416 2.138
Si8 -2.372 -1.024 1.948
H9 -1.281 0.164 -1.463
H10 -0.813 1.697 -0.718
H11 -0.238 1.289 -2.338
H12 1.510 -0.517 -2.653
H13 2.112 -1.418 -1.260
H14 0.451 -1.654 -1.818
H15 2.783 0.774 -0.174
H16 1.583 2.043 0.075
H17 2.152 1.668 -1.560
H18 -0.318 -1.207 0.442
H19 1.320 -0.867 1.017
H20 -1.430 1.205 2.840
H21 -2.869 -1.128 0.563
H22 -1.754 -2.308 2.333
H23 -3.506 -0.740 2.848